## Calculated conformers (isolated molecules, atoms numbered as in the SMILES, hydrogens last, ±0.1 kcal/mol)

### CC(=O)[C@H]1CCC[C@@H]1C(=O)O

conformer: shape, relative energy (kcal/mol)
1: C1-C2-C4-C5 39°; C7-C8-C9-O10 -8°; C8-C9-O11-H23 1°; hydrogen bond O11-H···O3 1.85 Å, 0.00
2: C1-C2-C4-C5 84°; C7-C8-C9-O10 -126°; C8-C9-O11-H23 179°, 0.01
3: C1-C2-C4-C5 70°; C7-C8-C9-O10 -111°; C8-C9-O11-H23 -180°, 0.16
4: C1-C2-C4-C5 87°; C7-C8-C9-O10 2°; C8-C9-O11-H23 -179°, 0.47

### CC[C@@H]1[C@H]2[C@H](c3ccc([N+](=O)[O-])cc3)[C@@H]12

1: C1-C2-C3-C4 36°; C4-C5-C6-C7 -35°; C8-C9-N10-O11 0°, 0.00
2: C1-C2-C3-C4 154°; C4-C5-C6-C7 47°; C8-C9-N10-O11 0°, 1.32
3: C1-C2-C3-C4 36°; C4-C5-C6-C7 -132°; C8-C9-N10-O11 1°, 2.25

### C[Si](C)(C)[C@H](O)C(=O)Cc1ccccc1

1: C1-Si2-C5-O6 -47°; Si2-C5-O6-H26 -122°; Si2-C5-C7-O8 111°; C5-C7-C9-C10 113°; C7-C9-C10-C11 -144°; hydrogen bond O6-H···O8 1.97 Å, 0.00
2: C1-Si2-C5-O6 -53°; Si2-C5-O6-H26 -118°; Si2-C5-C7-O8 107°; C5-C7-C9-C10 -76°; C7-C9-C10-C11 -63°; hydrogen bond O6-H···O8 1.99 Å, 0.34
3: C1-Si2-C5-O6 63°; Si2-C5-O6-H26 -115°; Si2-C5-C7-O8 103°; C5-C7-C9-C10 -90°; C7-C9-C10-C11 -68°; hydrogen bond O6-H···O8 2.01 Å, 0.35
4: C1-Si2-C5-O6 -169°; Si2-C5-O6-H26 -119°; Si2-C5-C7-O8 108°; C5-C7-C9-C10 -72°; C7-C9-C10-C11 -61°; hydrogen bond O6-H···O8 1.98 Å, 0.36
5: C1-Si2-C5-O6 37°; Si2-C5-O6-H26 -45°; Si2-C5-C7-O8 -64°; C5-C7-C9-C10 -71°; C7-C9-C10-C11 -63°, 1.98